## Calculated electron affinities of radicals (gas phase, 298.15 K, ±0.5 kcal/mol)

radical,anion,electron affinity (kcal/mol)
[CH2]C(=O)C[SiH2]CC(C)C,[CH2-]C(=O)C[SiH2]CC(C)C,47.1
CC(=O)[CH][SiH2]CC(C)C,CC(=O)[CH-][SiH2]CC(C)C,55.3
[CH2]C(=O)C[SiH2]CCO,[CH2-]C(=O)C[SiH2]CCO,59.5
CC(=O)[CH][SiH2]CCO,CC(=O)[CH-][SiH2]CCO,63.2
CC(=O)[CH][SiH2]F,CC(=O)[CH-][SiH2]F,59.8
CC(=O)[CH][SiH2]NC(C)=O,CC(=O)[CH-][SiH2]NC(C)=O,64.0
CC(=O)C[SiH2][N]C(C)=O,CC(=O)C[SiH2][N-]C(C)=O,78.8
CC(=O)[N]C[SiH2]CCO,CC(=O)[N-]C[SiH2]CCO,70.3
CC(=O)NC[SiH2]CC[O],CC(=O)NC[SiH2]CC[O-],71.6
[CH2]C(=O)NC[SiH2]S,[CH2-]C(=O)NC[SiH2]S,42.2
CC(=O)NC[SiH2][S],CC(=O)NC[SiH2][S-],80.4
CC(=O)[N][SiH2]Cc1ccccc1,CC(=O)[N-][SiH2]Cc1ccccc1,74.2